**Computed tautomeric equilibria (gas phase, 298.15 K, ±0.02 eV)**

tautomer A: tautomer B | ΔH (A to B) (eV) | ΔG (A to B) (eV)
CC(CC=O)N[N+](=O)[O-]: CC(C=CO)N[N+](=O)[O-] | 0.305 | 0.319
O=C(COC(F)(F)F)OO[N+](=O)[O-]: O=[N+]([O-])OOC(O)=COC(F)(F)F | 0.918 | 0.906